Calculated reaction thermochemistry (gas phase, 298.15 K, machine-learned potential, ±3 kJ/mol):

reaction: reaction enthalpy (kJ/mol); ΔG (kJ/mol)
COCN(C)C(=O)CNC(C)=O + ClCl = COC(Cl)N(C)C(=O)CNC(C)=O + Cl: -133.2; -130.7
COCN(C)C(=O)CO + C = CO + COCN(C)C(C)=O: 30.0; 20.6
COCN(C)C(=O)COC(F)(F)F + ClCl = COCN(CCl)C(=O)COC(F)(F)F + Cl: -124.4; -121.8
COCN(C)C(=O)CSC + OO = COCN(C)C(=O)CS(C)=O + O: -219.6; -212.3
COc1ccc(CC(=O)N(C)CC2CCC2)cc1 + ClCl = COc1ccc(CC(=O)N(C)CC2(Cl)CCC2)cc1 + Cl: -136.8; -131.2
COc1ccc(CC(=O)N(C)CCF)cc1 + O[N+](=O)[O-] = COc1ccc(CC(=O)N(C)CCF)c([N+](=O)[O-])c1 + O: -117.7; -110.9
COc1ccc(CN(C)C(=O)COC(C)=O)cc1 + ClCl = COc1ccc(CN(C)C(=O)COC(C)=O)c(Cl)c1 + Cl: -122.9; -119.9
CSCC(=O)N(C)C + OO = CN(C)C(=O)CS(C)=O + O: -221.5; -213.5
CSCC(=O)N(C)CBr + ClCl = CSCC(=O)N(CCl)CBr + Cl: -120.9; -116.4
CSCC(=O)N(C)CC#N + OO = CN(CC#N)C(=O)CS(C)=O + O: -221.6; -214.3
CSCC(=O)N(C)CC(C)C + ClCl = CSCC(=O)N(C)C(Cl)C(C)C + Cl: -133.6; -129.8
CSCC(=O)N(C)CC(N)=O + ClCl = CSCC(=O)N(C)C(Cl)C(N)=O + Cl: -114.9; -111.8